# Electron affinities of radicals (calculated, isolated molecules, 298.15 K, ±0.5 kcal/mol)

| radical | anion | electron affinity (kcal/mol) |
| --- | --- | --- |
| C[C](C#N)CC(C)(CCCO)c1cnnnc1C#N | C[C-](C#N)CC(C)(CCCO)c1cnnnc1C#N | 47.7 |
| CC(C#N)CC(C)(CCC[O])c1cnnnc1C#N | CC(C#N)CC(C)(CCC[O-])c1cnnnc1C#N | 66.5 |
| NCC[N]C(=O)c1cccc(C(N)=O)c1 | NCC[N-]C(=O)c1cccc(C(N)=O)c1 | 77.8 |
| [NH]C(=O)c1cccc(C(=O)NCCN)c1 | [NH-]C(=O)c1cccc(C(=O)NCCN)c1 | 76.1 |
| FC1CC([S])CO1 | FC1CC([S-])CO1 | 58.3 |
| [CH2]C(=O)NCC=CCOC(C)=O | [CH2-]C(=O)NCC=CCOC(C)=O | 40.3 |
| CC(=O)[N]CC=CCOC(C)=O | CC(=O)[N-]CC=CCOC(C)=O | 66.6 |
| [CH2]C(=O)OCC=CCNC(C)=O | [CH2-]C(=O)OCC=CCNC(C)=O | 57.2 |
| [O]C(=O)c1cncs1 | O=C([O-])c1cncs1 | 92.1 |
| [O]c1cc2cccc(C(F)(F)F)c2[nH]1 | [O-]c1cc2cccc(C(F)(F)F)c2[nH]1 | 56.3 |
| OC1=Cc2cccc(C(F)(F)F)c2[N]1 | Oc1cc2cccc(C(F)(F)F)c2[n-]1 | 64.6 |
| CCC1CCC([S])CC1C1CC1 | CCC1CCC([S-])CC1C1CC1 | 50.1 |
| [CH2]C(=O)C(F)F | [CH2-]C(=O)C(F)F | 54.6 |
| CSC(C)C[NH] | CSC(C)C[NH-] | 22.7 |
| [CH2]C(=O)NC=[O+][O-] | [CH2-]C(=O)NC=[O+][O-] | 67.2 |
| CC(=O)[N]C=[O+][O-] | CC(=O)[N-]C=[O+][O-] | 63.7 |